**Geometry and vibrations (calculated, isolated molecules, Å, at the energy minimum)**

CCOc1ccc(CN[C@@H]2SC[C@H](CCO)[C@H]2S)nc1Cl, C14H21ClN2O2S2:

Harmonic vibrations (cm^-1): 13, 18, 24, 41, 48, 58, 88, 96, 110, 123, 135, 147, 156, 173, 191, 220, 228, 253, 276, 277, 285, 315, 317, 348, 365, 384, 407, 436, 451, 466, 475, 490, 534, 564, 598, 649, 705, 709, 751, 759, 792, 800, 826, 831, 848, 850, 882, 916, 924, 927, 944, 952, 982, 1011, 1050, 1069, 1080, 1102, 1111, 1114, 1122, 1146, 1152, 1163, 1169, 1181, 1188, 1189, 1203, 1219, 1241, 1250, 1261, 1288, 1299, 1313, 1315, 1336, 1352, 1367, 1375, 1387, 1404, 1409, 1415, 1424, 1426, 1434, 1481, 1494, 1494, 1497, 1504, 1508, 1510, 1522, 1530, 1615, 1642, 2688, 2963, 3013, 3016, 3025, 3029, 3044, 3051, 3055, 3061, 3063, 3071, 3078, 3101, 3122, 3137, 3144, 3198, 3222, 3492, 3837
Zero-point energy: 214.3 kcal/mol
Entropy at 298.15 K (vibrations below 60 cm^-1 counted as 60): 667.9 J/(mol K)
Rotational constants (GHz): 0.620, 0.076, 0.076

42
CCOc1ccc(CN[C@@H]2SC[C@H](CCO)[C@H]2S)nc1Cl C14H21ClN2O2S2
C 0.1102 0.5805 -4.2935
C -0.3899 1.0259 -1.6889
H 1.2043 4.3573 -5.7267
C -0.3159 -3.6333 7.0499
C -1.2456 -0.7431 1.4725
C 0.7445 1.8406 -3.7041
H -0.4386 0.7950 -5.2072
H 2.7686 1.4265 -4.3034
C -1.5032 -0.0317 0.1764
S 1.5067 2.9930 -1.3117
H -1.9790 -2.7739 5.9769
H 0.8720 -0.1708 -4.5062
H 0.7629 -3.5125 7.1147
C 1.8488 2.5283 -5.8892
Cl 1.1106 -3.6590 2.4032
H 1.4746 1.6499 -6.4127
H 2.4661 3.1115 -3.9223
C 0.9380 1.5330 -2.2261
C -1.8934 -0.4176 2.6495
H -0.5334 -4.6549 6.7464
S -1.0472 -0.0668 -3.0450
H 1.2594 2.4602 -0.1077
H -2.1201 0.8498 0.3537
C 2.0355 2.2325 -4.4107
H 0.0261 2.6603 -3.7880
O -0.2903 -2.9241 4.7992
H 1.6810 0.7367 -2.1195
C -0.6698 -2.1544 3.7611
C -0.8957 -2.6553 6.0606
H -2.0624 -0.7022 -0.4919
H 0.3589 -0.4250 -0.4939
O 0.8866 3.5454 -6.1268
H -2.1056 -0.8844 4.7354
N -0.3386 -1.7325 1.4202
C -1.6063 -1.1321 3.8115
H -1.0813 1.8615 -1.5756
H -0.6820 -1.6240 6.3530
H -0.7469 -3.4614 8.0346
H 2.8102 2.7922 -6.3374
C -0.0659 -2.4001 2.5139
N -0.2409 0.3906 -0.4149
H -2.6130 0.3882 2.6707

CN(C)/C=N/CC(N)=O, C5H11N3O:

Harmonic vibrations (cm^-1): 41, 50, 89, 135, 163, 204, 219, 284, 310, 322, 375, 456, 465, 535, 565, 670, 695, 869, 910, 983, 1016, 1085, 1091, 1118, 1132, 1136, 1176, 1250, 1300, 1344, 1383, 1405, 1440, 1448, 1473, 1476, 1490, 1497, 1518, 1541, 1596, 1717, 1767, 3003, 3007, 3010, 3049, 3066, 3088, 3099, 3134, 3158, 3591, 3741
Zero-point energy: 106.8 kcal/mol
Entropy at 298.15 K (vibrations below 60 cm^-1 counted as 60): 425.4 J/(mol K)
Rotational constants (GHz): 4.226, 0.686, 0.633

20
CN(C)/C=N/CC(N)=O C5H11N3O
N 1.4564 0.4245 -0.7763
N -0.4665 -0.6637 -0.0550
H -2.4289 0.3183 0.0491
H 0.1827 1.9321 -1.5265
C 0.7609 -0.3494 0.1009
C 2.6388 1.1129 -0.3093
H 1.3616 -0.7099 0.9407
H 3.3487 1.2210 -1.1276
H -3.8324 0.2153 1.0970
H -1.1827 -2.5594 0.4517
H 0.0268 0.3379 -2.2751
C -1.0145 -1.5856 0.9171
O -2.8950 -1.7404 2.3820
C 0.7356 1.0489 -1.8625
H 1.4461 1.3491 -2.6300
H 2.4058 2.1088 0.0806
H -0.3651 -1.7484 1.7837
C -2.3683 -1.1505 1.4569
N -2.9201 -0.0946 0.8214
H 3.1102 0.5332 0.4812